Calculated reaction energies (gas phase, 298.15 K, machine-learned potential, ±0.6 kcal/mol)

| reaction | ΔH (kcal/mol) | ΔG (kcal/mol) |
| --- | --- | --- |
| Nc1ccnc(CO)c1 → Nc1ccnc(C=O)c1 + hydrogen ([H][H]) | 17.2 | 8.7 |